Reaction enthalpies from bond strengths, computed (isolated molecules, 298.15 K, bond dissociation enthalpies in kcal/mol, machine-learned potential, ±0.5 kcal/mol)

O=C(O)CCCC1CC1 + hydrogen ([H][H]) -> cyclopropane (C1CC1) + CCCC(=O)O; broken C-C in O=C(O)CCCC1CC1 98.7, H-H in hydrogen ([H][H]) 104.1; formed C-H in cyclopropane (C1CC1) 108.7, C-H in CCCC(=O)O 101.6; ΔH 202.8 - 210.3 = -7.5 kcal/mol